Calculated effects of one substituent (gas phase, 298.15 K, from a machine-learned potential, ±0.5 kcal/mol)

Bond dissociation enthalpy:

substituent: molecule, product, bond dissociation enthalpy (kcal/mol)
propargyl: C#CCCC(=N)C#CC, C#CC[CH2] + CC#C[C]=N, 86.6
difluoromethyl: CC#CC(=N)CC(F)F, CC#C[C]=N + [CH2]C(F)F, 87.0
trifluoromethoxy: CC#CC(=N)COC(F)(F)F, CC#C[C]=N + [CH2]OC(F)(F)F, 84.2
aminomethyl: CC#CC(=N)CCN, CC#C[C]=N + [CH2]CN, 87.9
H: CC#CC(C)=N, CC#C[C]=N + [CH3], 86.8
cyclobutyl: CC#CC(=N)CC1CCC1, CC#C[C]=N + [CH2]C1CCC1, 85.5

Deprotonation enthalpy:

substituent: molecule, product, deprotonation enthalpy (kcal/mol)
fluoromethyl: C=CCOC(=O)CCF, C=CCOC(=O)[CH-]CF, 358.4
difluoromethyl: C=CCOC(=O)CC(F)F, C=CCOC(=O)[CH-]C(F)F, 351.7
4-methoxyphenyl: C=CCOC(=O)Cc1ccc(OC)cc1, C=CCOC(=O)[CH-]c1ccc(OC)cc1, 353.1
trifluoromethoxy: C=CCOC(=O)COC(F)(F)F, C=CCOC(=O)[CH-]OC(F)(F)F, 356.4
methoxy: C=CCOC(=O)COC, C=CCOC(=O)[CH-]OC, 368.8
hydroxymethyl: C=CCOC(=O)CCO, C=CCOC(=O)[CH-]CO, 362.9
acetamido: C=CCOC(=O)CNC(C)=O, C=CCOC(=O)[CH-]NC(C)=O, 358.2
ethyl: C=CCOC(=O)CCC, C=CCOC(=O)[CH-]CC, 369.5

Hydration of the carbonyl group with O:

substituent: molecule, product, reaction enthalpy (kcal/mol)
methoxycarbonyl: COC(=O)CC(=O)CC1CC1, COC(=O)CC(O)(O)CC1CC1, -8.8
cyclopropyl: O=C(CC1CC1)CC1CC1, OC(O)(CC1CC1)CC1CC1, -7.8
benzyl: O=C(CCc1ccccc1)CC1CC1, OC(O)(CCc1ccccc1)CC1CC1, -6.0
ethyl: CCCC(=O)CC1CC1, CCCC(O)(O)CC1CC1, -5.9
acetoxy: CC(=O)OCC(=O)CC1CC1, CC(=O)OCC(O)(O)CC1CC1, -8.6
propynyl: CC#CCC(=O)CC1CC1, CC#CCC(O)(O)CC1CC1, -7.9
chloro: O=C(CCl)CC1CC1, OC(O)(CCl)CC1CC1, -9.0
hydroxymethyl: O=C(CCO)CC1CC1, OCCC(O)(O)CC1CC1, -6.0